**Deprotonation enthalpies, computed (isolated molecules, 298.15 K, ±2 kJ/mol)**

C#CC=CSCC=C:

ion formed: atom, deprotonation enthalpy (kJ/mol)
[C-]#CC=CSCC=C: C, 1543

C#CCC(C=C)SC=C:

[C-]#CCC(C=C)SC=C: C, 1569

C#CCC=CSC(C=C)P(C)C:

[C-]#CCC=CSC(C=C)P(C)C: C, 1560

C#CCC=CSC(C=C)c1ccc(C)cc1:

[C-]#CCC=CSC(C=C)c1ccc(C)cc1: C, 1550